**Proton affinities, computed (gas phase, 298.15 K, ±2 kJ/mol)**

CC(C)(C)c1nc(C(=O)O)c[nH]1

| ion formed | atom | proton affinity (kJ/mol) |
| --- | --- | --- |
| CC(C)(C)c1[nH]cc(C(=O)O)[nH+]1 | N | 958.9 |
| CC(C)(C)c1nc(C(O)=[OH+])c[nH]1 | O | 888.4 |
| CC(C)(C)c1nc(C(=O)[OH2+])c[nH]1 | O | 804.9 |

CN1CCCCC1

| ion formed | atom | proton affinity (kJ/mol) |
| --- | --- | --- |
| C[NH+]1CCCCC1 | N | 969.5 |

CS(=O)C(O)(C#N)C[Si](C)(C)C

| ion formed | atom | proton affinity (kJ/mol) |
| --- | --- | --- |
| CS(=[OH+])C(O)(C#N)C[Si](C)(C)C | O | 857.6 |
| CS(=O)C(O)(C#[NH+])C[Si](C)(C)C | N | 789.1 |

N#CCC=CCOc1ccccc1

| ion formed | atom | proton affinity (kJ/mol) |
| --- | --- | --- |
| N#CCC=CC[OH+]c1ccccc1 | O | 831.1 |
| [NH+]#CCC=CCOc1ccccc1 | N | 818.8 |

CN=C(CB(O)O)B(O)O

| ion formed | atom | proton affinity (kJ/mol) |
| --- | --- | --- |
| C[NH+]=C(CB(O)O)B(O)O | N | 969.8 |
| CN=C(CB(O)O)B(O)[OH2+] | O | 822.1 |

Oc1ccc2c(Cl)c[nH]c2c1

| ion formed | atom | proton affinity (kJ/mol) |
| --- | --- | --- |
| [OH2+]c1ccc2c(Cl)c[nH]c2c1 | O | 759.4 |